# Calculated isomers of C4H6F3N (isolated molecules, 298.15 K, from a machine-learned potential, ±0.008 eV)

{"isomer": "C/C=N\\CC(F)(F)F", "enthalpy_above_the_lowest_of_these_ev": 0.134}
{"isomer": "C/C=N/CC(F)(F)F", "enthalpy_above_the_lowest_of_these_ev": 0.000}